Bond lengths and angles of C=C[C@H]1CC[C@H](NC(C)=O)C[C@@H]1C1CC1, calculated (gas phase, atoms numbered as in the SMILES, hydrogens last)

bond,length (Å)
C1=C2,1.332
C2-C3,1.497
C3-C4,1.533
C4-C5,1.524
C5-C6,1.519
C6-N7,1.452
N7-C8,1.358
C8-C9,1.510
C8=O10,1.220
C6-C11,1.524
C11-C12,1.527
C12-C13,1.507
C13-C14,1.502
C14-C15,1.505
C12-C3,1.538
C15-C13,1.500
C1-H16,1.082
C1-H17,1.080
C2-H18,1.087
C3-H19,1.097
C4-H20,1.095
C4-H21,1.091
C5-H22,1.096
C5-H23,1.091
C6-H24,1.092
N7-H25,1.004
C9-H26,1.088
C9-H27,1.086
C9-H28,1.089
C11-H29,1.096
C11-H30,1.090
C12-H31,1.099
C13-H32,1.084
C14-H33,1.079
C14-H34,1.081
C15-H35,1.079
C15-H36,1.080

angle,value (degrees)
C1-C2-C3,124.9
C2-C3-C4,109.8
C2-C3-C12,112.3
C4-C3-C12,110.3
C3-C4-C5,112.5
C4-C5-C6,110.8
C5-C6-N7,110.0
C5-C6-C11,110.6
N7-C6-C11,111.8
C6-N7-C8,121.9
N7-C8-C9,115.7
N7-C8-O10,122.3
C9-C8-O10,122.0
C6-C11-C12,111.9